Distorted molecules: computed positions (Å) and forces (kcal/mol/Å, ±0.2); atoms in the order of the SMILES, hydrogens last

**C[Si](C)(C)[C@H](O)/C=C/c1ccccc1**

Energy above the relaxed shape: 15.6 kcal/mol

atom x y z Fx Fy Fz
C1 -2.618 -0.829 -0.209 -0.6 -0.2 0.1
Si2 -1.455 -2.111 0.477 0.1 0.0 -0.2
C3 -2.354 -3.278 1.618 0.0 0.1 0.9
C4 -0.609 -3.053 -0.897 0.2 -0.3 -0.1
C5 -0.113 -1.211 1.489 0.3 -1.0 -0.1
O6 -0.809 -0.536 2.537 0.1 0.1 0.2
C7 0.693 -0.297 0.628 -1.0 -0.6 1.4
C8 0.534 1.033 0.583 2.6 -5.1 -0.5
C9 1.280 1.967 -0.267 -38.5 37.0 14.9
C10 2.443 1.611 -0.960 -4.5 8.6 -0.1
C11 3.099 2.529 -1.766 0.4 -0.4 -0.1
C12 2.613 3.828 -1.895 -6.3 -5.7 6.5
C13 1.467 4.200 -1.204 -43.4 -10.8 34.9
C14 0.704 3.312 -0.333 212.5 -66.6 -128.5
H15 -3.436 -1.301 -0.756 0.2 0.1 0.0
H16 -2.104 -0.150 -0.889 0.2 0.2 0.0
H17 -3.049 -0.239 0.600 0.2 0.0 -0.2
H18 -1.680 -4.031 2.030 0.0 0.2 -0.1
H19 -3.156 -3.800 1.094 -0.3 -0.1 -0.2
H20 -2.793 -2.728 2.451 0.3 -0.3 -0.5
H21 -0.089 -2.380 -1.581 -0.2 -0.1 0.1
H22 -1.338 -3.618 -1.480 0.1 0.1 0.1
H23 0.119 -3.764 -0.503 -0.1 0.3 -0.1
H24 0.558 -1.973 1.910 -0.3 0.3 -0.1
H25 -0.168 -0.008 3.022 -0.1 0.0 0.0
H26 1.421 -0.782 -0.012 0.2 -0.1 -0.2
H27 -0.237 1.477 1.203 0.3 -0.6 0.1
H28 2.846 0.612 -0.859 -1.5 0.6 0.9
H29 3.997 2.234 -2.292 0.0 -0.1 0.1
H30 3.128 4.542 -2.522 -1.2 0.7 0.7
H31 1.082 5.206 -1.293 3.2 3.5 -3.5
H32 -0.083 3.571 0.138 -122.7 40.3 73.5

**C=C[C@H](OC(F)(F)F)S/C=C\CC#N**

Energy above the relaxed shape: 35.7 kcal/mol

atom x y z Fx Fy Fz
C1 1.008 0.390 2.592 11.4 24.2 -38.3
C2 1.103 -0.438 1.538 22.7 97.8 14.1
C3 1.573 0.035 0.192 -47.3 -120.7 -5.2
O4 1.784 1.333 0.074 -99.7 35.6 76.1
C5 2.777 1.681 -0.535 201.9 103.4 -71.5
F6 4.020 1.269 -0.036 -31.8 -14.8 11.8
F7 2.946 3.039 -0.483 -27.2 -20.0 -1.5
F8 2.896 1.338 -1.810 -23.4 -9.1 -12.3
S9 0.267 -0.539 -1.065 62.0 -14.3 -8.2
C10 -1.047 0.272 -0.434 -3.0 32.9 28.2
C11 -2.256 -0.140 -0.685 -122.1 21.6 18.2
C12 -2.695 -1.341 -1.425 -1.0 -22.1 -26.8
C13 -3.810 -2.132 -0.860 0.5 9.5 9.3
N14 -4.683 -2.754 -0.416 7.9 5.3 -4.9
H15 1.280 1.466 2.463 -9.3 -24.3 9.9
H16 0.652 0.010 3.515 -2.9 -0.7 17.1
H17 0.899 -1.411 1.713 -14.2 -71.7 -4.9
H18 2.439 -0.533 -0.100 9.2 -6.6 -4.0
H19 -0.892 1.164 0.176 0.7 -4.2 -7.4
H20 -3.217 0.427 -0.349 50.9 -11.4 -5.5
H21 -2.997 -1.111 -2.467 4.8 1.7 10.9
H22 -1.859 -2.014 -1.504 9.7 -12.2 -4.9

**C=C(C)CC(=O)NCc1ccc(C#N)cc1**

Energy above the relaxed shape: 44.6 kcal/mol

atom x y z Fx Fy Fz
C1 -1.877 2.303 -2.234 0.2 -0.9 -0.1
C2 -2.046 1.095 -1.688 0.3 0.1 0.0
C3 -1.396 -0.141 -2.236 -0.6 -0.2 -0.1
C4 -2.884 0.897 -0.455 0.2 0.4 -0.2
C5 -2.056 0.475 0.751 -1.6 1.0 -0.4
O6 -2.385 -0.438 1.489 1.9 0.6 0.2
N7 -0.937 1.220 0.950 -10.0 9.4 -2.1
C8 0.029 0.868 1.974 -85.0 29.0 34.3
C9 0.806 -0.193 1.535 254.5 96.3 -57.8
C10 2.346 0.323 1.139 -60.2 -38.8 9.7
C11 3.283 -0.563 0.628 -18.2 34.8 13.9
C12 2.934 -1.900 0.444 -21.5 -26.8 1.1
C13 3.897 -2.822 -0.089 -1.3 -0.7 0.3
N14 4.674 -3.564 -0.522 -0.1 0.6 0.2
C15 1.652 -2.345 0.777 37.7 -0.4 -12.8
C16 0.724 -1.450 1.288 -83.3 -89.6 9.3
H17 -1.263 2.438 -3.114 -0.1 0.0 0.1
H18 -2.364 3.176 -1.823 -0.3 0.5 0.1
H19 -0.801 0.080 -3.118 0.2 0.1 0.0
H20 -0.750 -0.604 -1.487 0.0 0.1 0.1
H21 -2.153 -0.880 -2.500 0.3 0.2 0.0
H22 -3.621 0.111 -0.606 -0.2 -0.2 0.0
H23 -3.412 1.818 -0.202 0.2 -0.4 0.0
H24 -0.653 1.833 0.203 0.7 0.0 -0.2
H25 0.512 1.780 2.323 8.7 -9.1 -4.1
H26 -0.529 0.433 2.800 -13.6 13.4 9.2
H27 2.617 1.361 1.284 -3.7 0.6 1.7
H28 4.278 -0.229 0.371 0.2 0.9 0.4
H29 1.394 -3.385 0.637 -1.1 2.1 0.8
H30 -0.272 -1.784 1.547 -4.3 -23.0 -3.7